Bond dissociation enthalpy by substituent, calculated (isolated molecules, 298.15 K, ±0.6 kcal/mol)

| substituent | molecule | product | bond dissociation enthalpy (kcal/mol) |
| --- | --- | --- | --- |
| hydroxymethyl | O=C(NCCO)c1cccc(Br)c1 | O=C([N]CCO)c1cccc(Br)c1 + [H] | 105.8 |
| bromo | O=C(NCBr)c1cccc(Br)c1 | O=C([N]CBr)c1cccc(Br)c1 + [H] | 107.0 |
| carbamoyl | NC(=O)CNC(=O)c1cccc(Br)c1 | NC(=O)C[N]C(=O)c1cccc(Br)c1 + [H] | 107.1 |
| methoxy | COCNC(=O)c1cccc(Br)c1 | COC[N]C(=O)c1cccc(Br)c1 + [H] | 107.6 |
| formyl | O=CCNC(=O)c1cccc(Br)c1 | O=CC[N]C(=O)c1cccc(Br)c1 + [H] | 108.9 |
| methoxycarbonyl | COC(=O)CNC(=O)c1cccc(Br)c1 | COC(=O)C[N]C(=O)c1cccc(Br)c1 + [H] | 109.0 |
| methylsulfonyl | CS(=O)(=O)CNC(=O)c1cccc(Br)c1 | CS(=O)(=O)C[N]C(=O)c1cccc(Br)c1 + [H] | 109.0 |
| nitro | O=C(NC[N+](=O)[O-])c1cccc(Br)c1 | O=C([N]C[N+](=O)[O-])c1cccc(Br)c1 + [H] | 109.9 |